# Conformers, calculated (gas phase, atoms numbered as in the SMILES, hydrogens last, ±0.004 eV)

## C=C[C@H](S/C=C/[S@@](C)=O)N(C)C

conformer,shape,relative energy (eV)
1,C1-C2-C3-S4 144°; C2-C3-S4-C5 -46°; C3-S4-C5-C6 -172°; C5-C6-S7-C8 -118°; C2-C3-N10-C11 73°,0.000
2,C1-C2-C3-S4 -16°; C2-C3-S4-C5 146°; C3-S4-C5-C6 167°; C5-C6-S7-C8 -115°; C2-C3-N10-C11 63°,0.000
3,C1-C2-C3-S4 -109°; C2-C3-S4-C5 -67°; C3-S4-C5-C6 164°; C5-C6-S7-C8 -114°; C2-C3-N10-C11 -174°,0.082

## C=C[C@H](S/C=C\[S@](C)=O)N(C)C

conformer,shape,relative energy (eV)
1,C1-C2-C3-S4 143°; C2-C3-S4-C5 -48°; C3-S4-C5-C6 -161°; C5-C6-S7-C8 -91°; C2-C3-N10-C11 73°,0.000
2,C1-C2-C3-S4 -22°; C2-C3-S4-C5 -54°; C3-S4-C5-C6 -159°; C5-C6-S7-C8 -91°; C2-C3-N10-C11 65°,0.031
3,C1-C2-C3-S4 -126°; C2-C3-S4-C5 -179°; C3-S4-C5-C6 -165°; C5-C6-S7-C8 -96°; C2-C3-N10-C11 51°,0.058
4,C1-C2-C3-S4 -115°; C2-C3-S4-C5 68°; C3-S4-C5-C6 -164°; C5-C6-S7-C8 -92°; C2-C3-N10-C11 -170°,0.070
5,C1-C2-C3-S4 -109°; C2-C3-S4-C5 -72°; C3-S4-C5-C6 170°; C5-C6-S7-C8 -89°; C2-C3-N10-C11 -52°,0.079

## C=C[C@H](S/C=C\[S@@](C)=O)N(C)C

conformer,shape,relative energy (eV)
1,C1-C2-C3-S4 144°; C2-C3-S4-C5 -46°; C3-S4-C5-C6 -169°; C5-C6-S7-C8 85°; C2-C3-N10-C11 73°,0.000
2,C1-C2-C3-S4 -23°; C2-C3-S4-C5 -51°; C3-S4-C5-C6 -171°; C5-C6-S7-C8 87°; C2-C3-N10-C11 -165°,0.027
3,C1-C2-C3-S4 -1°; C2-C3-S4-C5 77°; C3-S4-C5-C6 174°; C5-C6-S7-C8 89°; C2-C3-N10-C11 -165°,0.030
4,C1-C2-C3-S4 -126°; C2-C3-S4-C5 -178°; C3-S4-C5-C6 -175°; C5-C6-S7-C8 94°; C2-C3-N10-C11 -75°,0.041
5,C1-C2-C3-S4 143°; C2-C3-S4-C5 80°; C3-S4-C5-C6 -179°; C5-C6-S7-C8 88°; C2-C3-N10-C11 71°,0.070

## CS(=O)(=O)c1cccc2cc(O)[nH]c12

conformer,shape,relative energy (eV)
1,C1-S2-C5-C6 88°; C10-C11-O12-H22 2°; hydrogen bond N13-H···O4 2.14 Å,0.000
2,C1-S2-C5-C6 -89°; C10-C11-O12-H22 163°; hydrogen bond N13-H···O4 2.11 Å,0.096

## O[C@H](C[SiH3])c1ccccc1

conformer,shape,relative energy (eV)
1,H11-O1-C2-C3 176°; O1-C2-C3-Si4 180°; O1-C2-C5-C6 47°,0.000
2,H11-O1-C2-C3 179°; O1-C2-C3-Si4 52°; O1-C2-C5-C6 -140°,0.003
3,H11-O1-C2-C3 -50°; O1-C2-C3-Si4 -177°; O1-C2-C5-C6 -137°,0.051
4,H11-O1-C2-C3 -53°; O1-C2-C3-Si4 67°; O1-C2-C5-C6 -149°,0.079

## CC(C)(C)c1ccc2cccc(O)c2c1

conformer,shape,relative energy (eV)
1,C1-C2-C5-C6 180°; C11-C12-O13-H30 0°,0.000
2,C1-C2-C5-C6 0°; C11-C12-O13-H30 0°,0.036
3,C1-C2-C5-C6 -180°; C11-C12-O13-H30 -176°,0.054
4,C1-C2-C5-C6 2°; C11-C12-O13-H30 -179°,0.096